Computed conformers (gas phase, atoms numbered as in the SMILES, hydrogens last, ±0.1 kcal/mol):

**CO[C@H](Br)CO**

conformer,shape,energy above the lowest (kcal/mol)
1,C1-O2-C3-Br4 -72°; O2-C3-C5-O6 -178°; C3-C5-O6-H13 -62°,0.00
2,C1-O2-C3-Br4 -69°; O2-C3-C5-O6 55°; C3-C5-O6-H13 -48°,1.61
3,C1-O2-C3-Br4 71°; O2-C3-C5-O6 72°; C3-C5-O6-H13 59°,2.34
4,C1-O2-C3-Br4 71°; O2-C3-C5-O6 -169°; C3-C5-O6-H13 -62°,2.37
5,C1-O2-C3-Br4 -74°; O2-C3-C5-O6 -68°; C3-C5-O6-H13 -83°,2.54

**C=C[SiH2]Cc1ccc(OC)cc1**

conformer,shape,energy above the lowest (kcal/mol)
1,C1-C2-Si3-C4 -117°; C2-Si3-C4-C5 -57°; Si3-C4-C5-C6 -88°; C7-C8-O9-C10 -1°,0.00
2,C1-C2-Si3-C4 -117°; C2-Si3-C4-C5 -58°; Si3-C4-C5-C6 -87°; C7-C8-O9-C10 -180°,0.03
3,C1-C2-Si3-C4 -110°; C2-Si3-C4-C5 63°; Si3-C4-C5-C6 86°; C7-C8-O9-C10 -178°,0.30
4,C1-C2-Si3-C4 106°; C2-Si3-C4-C5 -62°; Si3-C4-C5-C6 89°; C7-C8-O9-C10 -180°,0.32
5,C1-C2-Si3-C4 -1°; C2-Si3-C4-C5 179°; Si3-C4-C5-C6 88°; C7-C8-O9-C10 0°,0.64

**CC(=O)OCC(=O)/C=C\c1ccncc1**

conformer,shape,energy above the lowest (kcal/mol)
1,C1-C2-O4-C5 174°; C2-O4-C5-C6 -73°; O4-C5-C6-O7 -3°; C5-C6-C8-C9 -52°; C8-C9-C10-C11 147°,0.00
2,C1-C2-O4-C5 173°; C2-O4-C5-C6 -68°; O4-C5-C6-O7 -8°; C5-C6-C8-C9 -143°; C8-C9-C10-C11 37°,0.42
3,C1-C2-O4-C5 179°; C2-O4-C5-C6 -67°; O4-C5-C6-O7 169°; C5-C6-C8-C9 -53°; C8-C9-C10-C11 -39°,0.81
4,C1-C2-O4-C5 179°; C2-O4-C5-C6 67°; O4-C5-C6-O7 -158°; C5-C6-C8-C9 -150°; C8-C9-C10-C11 -144°,0.86
5,C1-C2-O4-C5 -176°; C2-O4-C5-C6 68°; O4-C5-C6-O7 19°; C5-C6-C8-C9 -22°; C8-C9-C10-C11 121°,1.60

**CN[C@]1(C(C)=O)[C@H](O)[C@]1(N/C(Br)=N\O)/C(=N/c1cnn[nH]1)C(F)F**

conformer,shape,energy above the lowest (kcal/mol)
1,C1-N2-C3-C4 74°; N2-C3-C4-C5 -159°; C3-C7-O8-H33 -93°; C7-C9-N10-C11 -83°; C9-N10-C11-Br12 36°; hydrogen bond O8-H···N16 1.98 Å,0.00
2,C1-N2-C3-C4 76°; N2-C3-C4-C5 -166°; C3-C7-O8-H33 -97°; C7-C9-N10-C11 154°; C9-N10-C11-Br12 -41°; hydrogen bond O8-H···N16 1.99 Å,1.20
3,C1-N2-C3-C4 -40°; N2-C3-C4-C5 -64°; C3-C7-O8-H33 -89°; C7-C9-N10-C11 -38°; C9-N10-C11-Br12 139°; hydrogen bond O8-H···N16 1.93 Å; hydrogen bond N10-H···O6 2.09 Å,2.74
4,C1-N2-C3-C4 52°; N2-C3-C4-C5 -153°; C3-C7-O8-H33 -8°; C7-C9-N10-C11 171°; C9-N10-C11-Br12 139°; hydrogen bond O8-H···N2 2.00 Å,2.83
5,C1-N2-C3-C4 58°; N2-C3-C4-C5 38°; C3-C7-O8-H33 -11°; C7-C9-N10-C11 -29°; C9-N10-C11-Br12 143°; hydrogen bond O8-H···N2 2.11 Å,3.32

**NC(=O)[C@H]1CN(O)CCO1**

conformer,shape,energy above the lowest (kcal/mol)
1,H11-N1-C2-O3 -179°; N1-C2-C4-C5 -124°; C5-N6-O7-H16 -117°; C2 on C4 equatorial; O7 on N6 equatorial,0.00
2,H11-N1-C2-O3 1°; N1-C2-C4-C5 -123°; C5-N6-O7-H16 118°; C2 on C4 equatorial; O7 on N6 axial,1.02
3,H11-N1-C2-O3 173°; N1-C2-C4-C5 -147°; C5-N6-O7-H16 115°; C2 on C4 axial; O7 on N6 equatorial,1.93

**C[C@H](CCC(C)(C)C)c1ccccc1**

conformer,shape,energy above the lowest (kcal/mol)
1,C1-C2-C3-C4 175°; C2-C3-C4-C5 -180°; C3-C4-C5-C6 61°; C1-C2-C9-C10 -117°,0.00
2,C1-C2-C3-C4 64°; C2-C3-C4-C5 175°; C3-C4-C5-C6 60°; C1-C2-C9-C10 -120°,1.04
3,C1-C2-C3-C4 68°; C2-C3-C4-C5 179°; C3-C4-C5-C6 -179°; C1-C2-C9-C10 67°,1.11
4,C1-C2-C3-C4 -65°; C2-C3-C4-C5 -176°; C3-C4-C5-C6 -59°; C1-C2-C9-C10 28°,1.37
5,C1-C2-C3-C4 76°; C2-C3-C4-C5 -172°; C3-C4-C5-C6 67°; C1-C2-C9-C10 -90°,1.54